Computed reaction enthalpies from bond strengths (isolated molecules, 298.15 K, bond dissociation enthalpies in kJ/mol, machine-learned potential, ±2 kJ/mol)

CS(=O)(=O)N1CCN(c2ccccc2)CC1 + C → CS(C)(=O)=O + c1ccc(N2CCNCC2)cc1: ΔH 40.4 kJ/mol
  broken: S-N in CS(=O)(=O)N1CCN(c2ccccc2)CC1 304.4, C-H in C 438.0
  formed: S-C in CS(C)(=O)=O 302.3, N-H in c1ccc(N2CCNCC2)cc1 399.7

CSN1CCN(CO)CC1 + [H][H] → O + CSN1CCN(C)CC1: ΔH -66.0 kJ/mol
  broken: O-C in CSN1CCN(CO)CC1 379.6, H-H in [H][H] 435.4
  formed: O-H in O 496.4, C-H in CSN1CCN(C)CC1 384.6